Enthalpies of isomers, computed (isolated molecules, 298.15 K):

C5H10N2O (±0.18 kcal/mol)

| isomer | enthalpy above the lowest of these (kcal/mol) |
| --- | --- |
| CC(=O)[C@H]1C[C@H]1NN | 0.0 |
| CC(=O)[C@H]1C[C@@H]1NN | 0.5 |

C4H5NO3 (±0.18 kcal/mol)

| isomer | enthalpy above the lowest of these (kcal/mol) |
| --- | --- |
| CC(=O)/N=C/C(=O)O | 0.0 |
| CC(=O)/N=C\C(=O)O | 1.1 |

C9H9N5O4S2 (±0.3 kcal/mol)

| isomer | enthalpy above the lowest of these (kcal/mol) |
| --- | --- |
| CS(=O)(=O)[C@H](c1nnsn1)[C@H](C(=O)O)c1ccncn1 | 0.0 |
| CS(=O)(=O)[C@H](c1nnsn1)[C@@H](C(=O)O)c1ccncn1 | 1.1 |

C7H6N2O2 (±0.5 kcal/mol)

| isomer | enthalpy above the lowest of these (kcal/mol) |
| --- | --- |
| N#CCC(=O)/C=C(\O)CC#N | 0.0 |
| N#CCCC(=O)C(=O)CC#N | 6.2 |
| N#CC/C=C/C(=O)OCC#N | 9.0 |
| N=Cc1ccc([N+](=O)[O-])cc1 | 52.2 |
| O=[N+]([O-])/C=C/c1ccncc1 | 61.4 |
| N#C/C=C/C=C/C=C/[N+](=O)[O-] | 82.9 |

C19H24N3P (±0.3 kcal/mol)

| isomer | enthalpy above the lowest of these (kcal/mol) |
| --- | --- |
| CP(C)[C@H]1CNC[C@H]1/C=C/[C@@H]1CCc2cc3ccnnc3cc21 | 0.0 |
| CP(C)[C@H]1CNC[C@H]1/C=C/[C@H]1CCc2cc3ccnnc3cc21 | 0.8 |
| CP(C)[C@H]1CNC[C@H]1/C=C\[C@H]1CCc2cc3ccnnc3cc21 | 2.7 |
| CP(C)[C@H]1CNC[C@H]1/C=C\[C@@H]1CCc2cc3ccnnc3cc21 | 4.1 |

C10H16N4S (±0.2 kcal/mol)

| isomer | enthalpy above the lowest of these (kcal/mol) |
| --- | --- |
| C[C@H]1CSCCN[C@H]1/C=N/c1cc[nH]n1 | 0.0 |
| C[C@H]1CSCCN[C@@H]1/C=N/c1cc[nH]n1 | 0.4 |
| C[C@H]1CSCCN[C@@H]1/C=N\c1cc[nH]n1 | 4.7 |
| C[C@H]1CSCCN[C@H]1/C=N\c1cc[nH]n1 | 6.3 |

C8H16OSi (±0.2 kcal/mol)

| isomer | enthalpy above the lowest of these (kcal/mol) |
| --- | --- |
| OCC[C@H]1CCC=C[C@H]1[SiH3] | 0.0 |
| OCC[C@H]1CCC=C[C@@H]1[SiH3] | 0.4 |

C9H13N3O5S2 (±0.3 kcal/mol)

| isomer | enthalpy above the lowest of these (kcal/mol) |
| --- | --- |
| O=C(O)[C@H]1CC[C@@H](S(=O)(=O)Nc2ncno2)CSC1 | 0.0 |
| O=C(O)[C@H]1CC[C@H](S(=O)(=O)Nc2ncno2)CSC1 | 0.0 |